**Reaction enthalpies from bond strengths, computed (isolated molecules, 298.15 K, bond dissociation enthalpies in kcal/mol, ±0.5 kcal/mol)**

CC(=O)NC1CC(N)C(=O)O1 + methane (C) → CC1CC(N)C(=O)O1 + acetamide (CC(N)=O): ΔH 0.6 kcal/mol
  broken: C-N in CC(=O)NC1CC(N)C(=O)O1 98.0, C-H in methane (C) 104.7
  formed: C-C in CC1CC(N)C(=O)O1 90.5, N-H in acetamide (CC(N)=O) 111.6